# Calculated reaction enthalpies from bond strengths (gas phase, 298.15 K, bond dissociation enthalpies in kcal/mol, from a machine-learned potential, ±0.5 kcal/mol)

C#CN1CCOC(SC)C1 + C → CSC1CN(C)CCO1 + C#C: ΔH 4.7 kcal/mol
  broken: N-C in C#CN1CCOC(SC)C1 113.7, C-H in C 104.7
  formed: N-C in CSC1CN(C)CCO1 80.5, C-H in C#C 133.2